## Calculated effects of one substituent (gas phase)

### Length of the C=O bond

substituent	molecule	length of the C=O bond (Å)
cyclopropyl	COCNC(=O)NCC1CC1	1.218
hydroxymethyl	COCNC(=O)NCCO	1.218
methyl	CCNC(=O)NCOC	1.219
tert-butyl	COCNC(=O)NCC(C)(C)C	1.219
H	CNC(=O)NCOC	1.218

substituent	molecule	length of the C=O bond (Å)
bromo	O=C(Cc1ccncc1)OCBr	1.198
carboxymethyl	O=C(O)CCOC(=O)Cc1ccncc1	1.201
hydroxy	O=C(Cc1ccncc1)OCO	1.208
dimethylamino	CN(C)COC(=O)Cc1ccncc1	1.205
chloro	O=C(Cc1ccncc1)OCCl	1.198

### Length of the N:N bond

substituent	molecule	length of the N:N bond (Å)
mercapto	Cc1cc(S)[nH]n1	1.341
acetyl	CC(=O)c1cc(C)n[nH]1	1.335
methoxycarbonyl	COC(=O)c1cc(C)n[nH]1	1.335
aminomethyl	Cc1cc(CN)[nH]n1	1.348
2-oxopropyl	CC(=O)Cc1cc(C)n[nH]1	1.346